**Vibrations, calculated (gas phase, harmonic)**

CN[C@]12[C@H](CCO)[C@H]3CCCC[C@@H]3[C@H]1CNCN2CN, C15H30N4O:

Vibrational wavenumbers, cm⁻¹: 34, 58, 91, 101, 115, 136, 143, 154, 167, 193, 215, 229, 243, 267, 279, 291, 308, 314, 336, 351, 358, 380, 415, 442, 452, 460, 485, 495, 523, 544, 586, 593, 620, 647, 703, 715, 776, 787, 813, 845, 856, 863, 883, 905, 919, 922, 926, 940, 952, 961, 991, 993, 1022, 1039, 1062, 1070, 1077, 1085, 1094, 1107, 1113, 1126, 1135, 1143, 1149, 1155, 1164, 1173, 1177, 1183, 1204, 1208, 1228, 1231, 1251, 1259, 1278, 1285, 1291, 1301, 1313, 1319, 1328, 1351, 1353, 1357, 1362, 1370, 1376, 1381, 1384, 1392, 1397, 1401, 1411, 1415, 1425, 1439, 1459, 1482, 1488, 1489, 1491, 1491, 1494, 1498, 1500, 1505, 1511, 1513, 1514, 1530, 1543, 1674, 2948, 2965, 2985, 2993, 3004, 3009, 3011, 3012, 3015, 3017, 3019, 3022, 3035, 3042, 3057, 3063, 3066, 3070, 3076, 3076, 3080, 3081, 3091, 3134, 3180, 3481, 3540, 3553, 3577, 3589
Zero-point energy: 12.531 eV
Entropy at 298.15 K (vibrations below 60 cm^-1 counted as 60): 579.2 J/(mol K)
Rotational constants (GHz): 0.543, 0.275, 0.235

CN[C@]12[C@@H](CCO)[C@H]3CCCC[C@@H]3[C@@H]1CNCN2CN, C15H30N4O:

Vibrational wavenumbers, cm⁻¹: 47, 74, 84, 104, 118, 142, 145, 166, 170, 196, 204, 210, 228, 255, 274, 278, 296, 306, 317, 336, 356, 379, 405, 428, 462, 470, 479, 494, 518, 540, 605, 631, 676, 691, 719, 726, 775, 797, 822, 836, 845, 864, 893, 896, 912, 921, 933, 950, 956, 983, 1016, 1026, 1046, 1051, 1062, 1072, 1079, 1082, 1095, 1101, 1104, 1118, 1123, 1133, 1144, 1159, 1164, 1174, 1187, 1201, 1208, 1224, 1234, 1240, 1257, 1260, 1268, 1280, 1289, 1302, 1313, 1324, 1334, 1341, 1342, 1348, 1354, 1370, 1373, 1381, 1382, 1399, 1400, 1404, 1412, 1425, 1430, 1445, 1447, 1465, 1471, 1482, 1490, 1491, 1497, 1502, 1507, 1509, 1517, 1520, 1522, 1533, 1540, 1642, 2937, 2940, 2984, 2993, 2999, 2999, 3015, 3016, 3020, 3021, 3033, 3038, 3044, 3059, 3060, 3064, 3065, 3067, 3071, 3075, 3078, 3082, 3083, 3108, 3131, 3481, 3546, 3550, 3571, 3609
Zero-point energy: 12.538 eV
Entropy at 298.15 K (vibrations below 60 cm^-1 counted as 60): 578.9 J/(mol K)
Rotational constants (GHz): 0.487, 0.301, 0.230

CN[C@]12[C@@H](CCO)[C@@H]3CCCC[C@H]3[C@H]1CNCN2CN, C15H30N4O:

Vibrational wavenumbers, cm⁻¹: 34, 58, 82, 106, 114, 127, 151, 161, 180, 191, 196, 210, 240, 261, 270, 290, 298, 310, 322, 348, 360, 385, 404, 432, 436, 457, 464, 480, 497, 544, 566, 579, 620, 653, 697, 727, 740, 802, 850, 854, 867, 875, 890, 901, 922, 931, 944, 953, 959, 969, 1004, 1006, 1022, 1033, 1041, 1054, 1078, 1078, 1084, 1101, 1109, 1120, 1128, 1132, 1145, 1158, 1162, 1167, 1176, 1183, 1207, 1215, 1231, 1236, 1242, 1262, 1265, 1270, 1290, 1304, 1310, 1324, 1327, 1342, 1343, 1354, 1363, 1371, 1374, 1378, 1384, 1389, 1389, 1397, 1405, 1409, 1412, 1435, 1452, 1454, 1481, 1484, 1488, 1489, 1491, 1494, 1501, 1505, 1507, 1518, 1524, 1536, 1540, 1635, 2954, 2998, 2999, 3003, 3011, 3014, 3020, 3023, 3023, 3033, 3036, 3044, 3045, 3053, 3053, 3067, 3071, 3077, 3079, 3090, 3090, 3094, 3095, 3100, 3123, 3480, 3497, 3546, 3570, 3854
Zero-point energy: 12.532 eV
Entropy at 298.15 K (vibrations below 60 cm^-1 counted as 60): 583.2 J/(mol K)
Rotational constants (GHz): 0.439, 0.310, 0.233